Computed conformers (isolated molecules, atoms numbered as in the SMILES, hydrogens last, machine-learned potential, ±0.4 kJ/mol)

COC(=O)N(C(=O)CO)c1cnnc(C(C)(C)C)c1:

conformer  shape                                                                                                                     ΔE (kJ/mol)
1          C1-O2-C3-O4 1°; O2-C3-N5-C6 -176°; C3-N5-C6-O7 179°; N5-C6-C8-O9 178°; C6-C8-O9-H25 3°; hydrogen bond O9-H···O7 1.99 Å    0.0
2          C1-O2-C3-O4 0°; O2-C3-N5-C6 178°; C3-N5-C6-O7 -179°; N5-C6-C8-O9 -179°; C6-C8-O9-H25 -2°; hydrogen bond O9-H···O7 1.99 Å  0.1
3          C1-O2-C3-O4 1°; O2-C3-N5-C6 -178°; C3-N5-C6-O7 -169°; N5-C6-C8-O9 55°; C6-C8-O9-H25 -85°; hydrogen bond O9-H···O4 1.95 Å  6.7
4          C1-O2-C3-O4 1°; O2-C3-N5-C6 -175°; C3-N5-C6-O7 165°; N5-C6-C8-O9 -53°; C6-C8-O9-H25 84°; hydrogen bond O9-H···O4 1.94 Å   9.2
5          C1-O2-C3-O4 0°; O2-C3-N5-C6 5°; C3-N5-C6-O7 179°; N5-C6-C8-O9 178°; C6-C8-O9-H25 2°; hydrogen bond O9-H···O7 1.96 Å       11.6

COC(=O)N(C(=O)N1CCC1)[C@@H]1C[C@@H](C(=O)O)[C@@H]1F:

conformer  shape                                                                                       ΔE (kJ/mol)
1          C1-O2-C3-O4 2°; O2-C3-N5-C6 -165°; C3-N5-C6-O7 133°; N5-C6-N8-C9 -26°; C3-N5-C12-C13 167°   0.0
2          C1-O2-C3-O4 -1°; O2-C3-N5-C6 1°; C3-N5-C6-O7 127°; N5-C6-N8-C9 -26°; C3-N5-C12-C13 -113°    0.2
3          C1-O2-C3-O4 -1°; O2-C3-N5-C6 -18°; C3-N5-C6-O7 -124°; N5-C6-N8-C9 31°; C3-N5-C12-C13 -56°   1.5
4          C1-O2-C3-O4 2°; O2-C3-N5-C6 -165°; C3-N5-C6-O7 133°; N5-C6-N8-C9 -165°; C3-N5-C12-C13 167°  2.0

COC(=O)N(C(=O)N1CCC1)[C@@H]1C[C@H](C(=O)O)[C@H]1F:

conformer  shape                                                                                       ΔE (kJ/mol)
1          C1-O2-C3-O4 2°; O2-C3-N5-C6 178°; C3-N5-C6-O7 -141°; N5-C6-N8-C9 164°; C3-N5-C12-C13 49°    0.0
2          C1-O2-C3-O4 0°; O2-C3-N5-C6 -166°; C3-N5-C6-O7 130°; N5-C6-N8-C9 -24°; C3-N5-C12-C13 163°   2.4
3          C1-O2-C3-O4 -5°; O2-C3-N5-C6 175°; C3-N5-C6-O7 149°; N5-C6-N8-C9 -31°; C3-N5-C12-C13 67°    5.0
4          C1-O2-C3-O4 2°; O2-C3-N5-C6 175°; C3-N5-C6-O7 -134°; N5-C6-N8-C9 168°; C3-N5-C12-C13 -155°  5.5
5          C1-O2-C3-O4 0°; O2-C3-N5-C6 -165°; C3-N5-C6-O7 130°; N5-C6-N8-C9 -168°; C3-N5-C12-C13 164°  7.0

COC(=O)N(C(=O)Nc1nnnn1[C@@H](C)B(O)O)c1conn1:

conformer  shape                                                                                                                                                       ΔE (kJ/mol)
1          C1-O2-C3-O4 1°; O2-C3-N5-C6 178°; C3-N5-C6-O7 177°; N5-C6-N8-C9 169°; C6-N8-C9-N10 -123°; hydrogen bond N8-H···O4 1.82 Å; hydrogen bond O18-H···N12 2.09 Å  0.0
2          C1-O2-C3-O4 -1°; O2-C3-N5-C6 174°; C3-N5-C6-O7 -169°; N5-C6-N8-C9 -177°; C6-N8-C9-N10 120°; hydrogen bond N8-H···O4 1.83 Å                                  13.5
3          C1-O2-C3-O4 -1°; O2-C3-N5-C6 174°; C3-N5-C6-O7 -129°; N5-C6-N8-C9 1°; C6-N8-C9-N10 -129°; hydrogen bond O18-H···N12 1.96 Å                                  22.3
4          C1-O2-C3-O4 6°; O2-C3-N5-C6 30°; C3-N5-C6-O7 33°; N5-C6-N8-C9 14°; C6-N8-C9-N10 -122°                                                                       32.6
5          C1-O2-C3-O4 -9°; O2-C3-N5-C6 -39°; C3-N5-C6-O7 -14°; N5-C6-N8-C9 171°; C6-N8-C9-N10 -73°; hydrogen bond N8-H···O18 2.24 Å; hydrogen bond N8-H···N23 2.06 Å  33.3

COC(=O)N(C(=O)c1cccc2ncsc12)[C@@H]1CCCCCS1:

conformer  shape                                                                                        ΔE (kJ/mol)
1          C1-O2-C3-O4 -8°; O2-C3-N5-C6 -19°; C3-N5-C6-O7 144°; N5-C6-C8-C9 -28°; C3-N5-C17-C18 79°     0.0
2          C1-O2-C3-O4 2°; O2-C3-N5-C6 180°; C3-N5-C6-O7 -136°; N5-C6-C8-C9 -150°; C3-N5-C17-C18 -152°  4.5
3          C1-O2-C3-O4 -9°; O2-C3-N5-C6 -6°; C3-N5-C6-O7 145°; N5-C6-C8-C9 147°; C3-N5-C17-C18 -86°     5.5
4          C1-O2-C3-O4 -8°; O2-C3-N5-C6 -3°; C3-N5-C6-O7 137°; N5-C6-C8-C9 152°; C3-N5-C17-C18 -92°     8.6
5          C1-O2-C3-O4 1°; O2-C3-N5-C6 -176°; C3-N5-C6-O7 -139°; N5-C6-C8-C9 27°; C3-N5-C17-C18 58°     9.1

COC(=O)N(C(=O)c1cn(C)cn1)[C@@]1(F)S[C@H]1/C=N/O:

conformer  shape                                                                                       ΔE (kJ/mol)
1          C1-O2-C3-O4 1°; O2-C3-N5-C6 -173°; C3-N5-C6-O7 -134°; N5-C6-C8-C9 -163°; C3-N5-C14-F15 65°  0.0
2          C1-O2-C3-O4 -2°; O2-C3-N5-C6 178°; C3-N5-C6-O7 135°; N5-C6-C8-C9 164°; C3-N5-C14-F15 -69°   6.1
3          C1-O2-C3-O4 13°; O2-C3-N5-C6 19°; C3-N5-C6-O7 -142°; N5-C6-C8-C9 -172°; C3-N5-C14-F15 69°   10.3
4          C1-O2-C3-O4 4°; O2-C3-N5-C6 22°; C3-N5-C6-O7 36°; N5-C6-C8-C9 -169°; C3-N5-C14-F15 71°      11.5
5          C1-O2-C3-O4 3°; O2-C3-N5-C6 -173°; C3-N5-C6-O7 -136°; N5-C6-C8-C9 -163°; C3-N5-C14-F15 61°  16.1